**Bond strengths (calculated, gas phase, 298.15 K, ±2 kJ/mol)**

N#CCNC(=O)CCO

bond	radicals formed	bond dissociation enthalpy (kJ/mol)
C-C	[C]#N + [CH2]NC(=O)CCO	459.8
C-N	[CH2]C#N + [NH]C(=O)CCO	359.3
C-N	N#CC[NH] + O=[C]CCO	408.9
C-C	N#CCN[C]=O + [CH2]CO	384.5
C-C	[CH2]C(=O)NCC#N + [CH2]O	358.8
C-O	[CH2]CC(=O)NCC#N + hydroxyl radical, [OH]	403.4
C-H	N#C[CH]NC(=O)CCO + hydrogen atom, [H]	353.0
N-H	N#CC[N]C(=O)CCO + hydrogen atom, [H]	457.9
C-H	N#CCNC(=O)[CH]CO + hydrogen atom, [H]	403.0
C-H	N#CCNC(=O)C[CH]O + hydrogen atom, [H]	395.1
O-H	N#CCNC(=O)CC[O] + hydrogen atom, [H]	445.9

N#CCNC(=O)CCl

bond	radicals formed	bond dissociation enthalpy (kJ/mol)
C-C	[C]#N + [CH2]NC(=O)CCl	457.9
C-N	[CH2]C#N + [NH]C(=O)CCl	366.5
C-N	N#CC[NH] + O=[C]CCl	409.8
C-C	N#CCN[C]=O + [CH2]Cl	361.9
C-Cl	[CH2]C(=O)NCC#N + chlorine atom, [Cl]	333.5
C-H	N#C[CH]NC(=O)CCl + hydrogen atom, [H]	356.1
N-H	N#CC[N]C(=O)CCl + hydrogen atom, [H]	465.6
C-H	N#CCNC(=O)[CH]Cl + hydrogen atom, [H]	389.8